Computed bond dissociation enthalpies (isolated molecules, 298.15 K, machine-learned potential, ±3 kJ/mol)

**CCc1cccc(C(=O)OC)c1N(C(=O)O)c1ccnnc1**

{"bond": "C-C", "radicals_formed": "[CH3] + [CH2]c1cccc(C(=O)OC)c1N(C(=O)O)c1ccnnc1", "bond_dissociation_enthalpy_kj_per_mol": 327.6}
{"bond": "C-N", "radicals_formed": "CCc1cccc(C(=O)OC)c1[N]c1ccnnc1 + O=[C]O", "bond_dissociation_enthalpy_kj_per_mol": 344.5}
{"bond": "C-O", "radicals_formed": "CCc1cccc(C([O])=O)c1N(C(=O)O)c1ccnnc1 + [CH3]", "bond_dissociation_enthalpy_kj_per_mol": 365.8}
{"bond": "C-H", "radicals_formed": "C[CH]c1cccc(C(=O)OC)c1N(C(=O)O)c1ccnnc1 + [H]", "bond_dissociation_enthalpy_kj_per_mol": 368.0}
{"bond": "C-N", "radicals_formed": "CCc1cccc(C(=O)OC)c1[N]C(=O)O + [c]1ccnnc1", "bond_dissociation_enthalpy_kj_per_mol": 395.5}
{"bond": "C-N", "radicals_formed": "CCc1[c]c(C(=O)OC)ccc1 + O=C(O)[N]c1ccnnc1", "bond_dissociation_enthalpy_kj_per_mol": 401.5}
{"bond": "C-H", "radicals_formed": "[CH2]OC(=O)c1cccc(CC)c1N(C(=O)O)c1ccnnc1 + [H]", "bond_dissociation_enthalpy_kj_per_mol": 416.8}
{"bond": "C-O", "radicals_formed": "CCc1cccc([C]=O)c1N(C(=O)O)c1ccnnc1 + C[O]", "bond_dissociation_enthalpy_kj_per_mol": 418.5}
{"bond": "C-H", "radicals_formed": "[CH2]Cc1cccc(C(=O)OC)c1N(C(=O)O)c1ccnnc1 + [H]", "bond_dissociation_enthalpy_kj_per_mol": 424.6}
{"bond": "C-C", "radicals_formed": "[CH2]C + COC(=O)c1ccc[c]c1N(C(=O)O)c1ccnnc1", "bond_dissociation_enthalpy_kj_per_mol": 441.7}
{"bond": "C-H", "radicals_formed": "CCc1cccc(C(=O)OC)c1N(C(=O)O)c1[c]nncc1 + [H]", "bond_dissociation_enthalpy_kj_per_mol": 445.7}
{"bond": "C-C", "radicals_formed": "CCc1ccc[c]c1N(C(=O)O)c1ccnnc1 + CO[C]=O", "bond_dissociation_enthalpy_kj_per_mol": 448.1}
{"bond": "C-O", "radicals_formed": "CCc1cccc(C(=O)OC)c1N([C]=O)c1ccnnc1 + [OH]", "bond_dissociation_enthalpy_kj_per_mol": 450.5}
{"bond": "O-H", "radicals_formed": "CCc1cccc(C(=O)OC)c1N(C([O])=O)c1ccnnc1 + [H]", "bond_dissociation_enthalpy_kj_per_mol": 452.5}
{"bond": "C-H", "radicals_formed": "CCc1cccc(C(=O)OC)c1N(C(=O)O)c1c[c]nnc1 + [H]", "bond_dissociation_enthalpy_kj_per_mol": 456.1}
{"bond": "C-H", "radicals_formed": "CCc1cccc(C(=O)OC)c1N(C(=O)O)c1[c]cnnc1 + [H]", "bond_dissociation_enthalpy_kj_per_mol": 468.6}
{"bond": "C-H", "radicals_formed": "CCc1[c]ccc(C(=O)OC)c1N(C(=O)O)c1ccnnc1 + [H]", "bond_dissociation_enthalpy_kj_per_mol": 472.2}
{"bond": "C-H", "radicals_formed": "CCc1c[c]cc(C(=O)OC)c1N(C(=O)O)c1ccnnc1 + [H]", "bond_dissociation_enthalpy_kj_per_mol": 473.8}
{"bond": "C-H", "radicals_formed": "CCc1cc[c]c(C(=O)OC)c1N(C(=O)O)c1ccnnc1 + [H]", "bond_dissociation_enthalpy_kj_per_mol": 476.0}

**CCc1cccc(F)c1SC(C)C1CCC(C)CC1**

{"bond": "C-S", "radicals_formed": "CCc1cccc(F)c1[S] + C[CH]C1CCC(C)CC1", "bond_dissociation_enthalpy_kj_per_mol": 275.4}
{"bond": "C-C", "radicals_formed": "[CH3] + [CH2]c1cccc(F)c1SC(C)C1CCC(C)CC1", "bond_dissociation_enthalpy_kj_per_mol": 320.5}
{"bond": "C-C", "radicals_formed": "C[CH]Sc1c(F)cccc1CC + CC1CC[CH]CC1", "bond_dissociation_enthalpy_kj_per_mol": 343.5}
{"bond": "C-C", "radicals_formed": "CCc1cccc(F)c1S[CH]C1CCC(C)CC1 + [CH3]", "bond_dissociation_enthalpy_kj_per_mol": 345.0}
{"bond": "C-H", "radicals_formed": "C[CH]c1cccc(F)c1SC(C)C1CCC(C)CC1 + [H]", "bond_dissociation_enthalpy_kj_per_mol": 361.2}
{"bond": "C-S", "radicals_formed": "CCc1[c]c(F)ccc1 + CC1CCC(C(C)[S])CC1", "bond_dissociation_enthalpy_kj_per_mol": 367.4}
{"bond": "C-C", "radicals_formed": "CCc1cccc(F)c1SC(C)C1CC[CH]CC1 + [CH3]", "bond_dissociation_enthalpy_kj_per_mol": 369.8}
{"bond": "C-H", "radicals_formed": "CCc1cccc(F)c1S[C](C)C1CCC(C)CC1 + [H]", "bond_dissociation_enthalpy_kj_per_mol": 386.2}
{"bond": "C-H", "radicals_formed": "CCc1cccc(F)c1SC(C)[C]1CCC(C)CC1 + [H]", "bond_dissociation_enthalpy_kj_per_mol": 398.1}
{"bond": "C-H", "radicals_formed": "CCc1cccc(F)c1SC(C)C1CC[C](C)CC1 + [H]", "bond_dissociation_enthalpy_kj_per_mol": 406.7}
{"bond": "C-H", "radicals_formed": "CCc1cccc(F)c1SC(C)C1C[CH]C(C)CC1 + [H]", "bond_dissociation_enthalpy_kj_per_mol": 409.8}
{"bond": "C-H", "radicals_formed": "CCc1cccc(F)c1SC(C)C1[CH]CC(C)CC1 + [H]", "bond_dissociation_enthalpy_kj_per_mol": 413.6}
{"bond": "C-H", "radicals_formed": "[CH2]C(Sc1c(F)cccc1CC)C1CCC(C)CC1 + [H]", "bond_dissociation_enthalpy_kj_per_mol": 417.7}
{"bond": "C-H", "radicals_formed": "[CH2]C1CCC(C(C)Sc2c(F)cccc2CC)CC1 + [H]", "bond_dissociation_enthalpy_kj_per_mol": 421.9}
{"bond": "C-H", "radicals_formed": "[CH2]Cc1cccc(F)c1SC(C)C1CCC(C)CC1 + [H]", "bond_dissociation_enthalpy_kj_per_mol": 422.7}
{"bond": "C-C", "radicals_formed": "[CH2]C + CC1CCC(C(C)Sc2[c]cccc2F)CC1", "bond_dissociation_enthalpy_kj_per_mol": 427.4}
{"bond": "C-H", "radicals_formed": "CCc1[c]ccc(F)c1SC(C)C1CCC(C)CC1 + [H]", "bond_dissociation_enthalpy_kj_per_mol": 470.2}
{"bond": "C-H", "radicals_formed": "CCc1c[c]cc(F)c1SC(C)C1CCC(C)CC1 + [H]", "bond_dissociation_enthalpy_kj_per_mol": 472.8}
{"bond": "C-H", "radicals_formed": "CCc1cc[c]c(F)c1SC(C)C1CCC(C)CC1 + [H]", "bond_dissociation_enthalpy_kj_per_mol": 480.9}
{"bond": "C-F", "radicals_formed": "CCc1ccc[c]c1SC(C)C1CCC(C)CC1 + [F]", "bond_dissociation_enthalpy_kj_per_mol": 519.3}

**CCc1cccc(N)c1S(=O)(=O)c1cc(C(F)(F)F)on1**

{"bond": "C-C", "radicals_formed": "[CH3] + [CH2]c1cccc(N)c1S(=O)(=O)c1cc(C(F)(F)F)on1", "bond_dissociation_enthalpy_kj_per_mol": 323.3}
{"bond": "C-S", "radicals_formed": "CCc1cccc(N)c1[S](=O)=O + FC(F)(F)c1c[c]no1", "bond_dissociation_enthalpy_kj_per_mol": 331.3}
{"bond": "C-S", "radicals_formed": "CCc1[c]c(N)ccc1 + O=[S](=O)c1cc(C(F)(F)F)on1", "bond_dissociation_enthalpy_kj_per_mol": 359.0}
{"bond": "C-H", "radicals_formed": "C[CH]c1cccc(N)c1S(=O)(=O)c1cc(C(F)(F)F)on1 + [H]", "bond_dissociation_enthalpy_kj_per_mol": 366.2}
{"bond": "N-H", "radicals_formed": "CCc1cccc([NH])c1S(=O)(=O)c1cc(C(F)(F)F)on1 + [H]", "bond_dissociation_enthalpy_kj_per_mol": 402.4}
{"bond": "C-C", "radicals_formed": "[CH2]C + Nc1ccc[c]c1S(=O)(=O)c1cc(C(F)(F)F)on1", "bond_dissociation_enthalpy_kj_per_mol": 419.5}
{"bond": "C-H", "radicals_formed": "[CH2]Cc1cccc(N)c1S(=O)(=O)c1cc(C(F)(F)F)on1 + [H]", "bond_dissociation_enthalpy_kj_per_mol": 427.8}
{"bond": "C-N", "radicals_formed": "CCc1ccc[c]c1S(=O)(=O)c1cc(C(F)(F)F)on1 + [NH2]", "bond_dissociation_enthalpy_kj_per_mol": 443.7}
{"bond": "C-C", "radicals_formed": "CCc1cccc(N)c1S(=O)(=O)c1c[c]on1 + F[C](F)F", "bond_dissociation_enthalpy_kj_per_mol": 464.7}
{"bond": "C-H", "radicals_formed": "CCc1c[c]cc(N)c1S(=O)(=O)c1cc(C(F)(F)F)on1 + [H]", "bond_dissociation_enthalpy_kj_per_mol": 471.2}
{"bond": "C-H", "radicals_formed": "CCc1cc[c]c(N)c1S(=O)(=O)c1cc(C(F)(F)F)on1 + [H]", "bond_dissociation_enthalpy_kj_per_mol": 475.7}
{"bond": "C-H", "radicals_formed": "CCc1[c]ccc(N)c1S(=O)(=O)c1cc(C(F)(F)F)on1 + [H]", "bond_dissociation_enthalpy_kj_per_mol": 476.6}
{"bond": "C-F", "radicals_formed": "CCc1cccc(N)c1S(=O)(=O)c1cc([C](F)F)on1 + [F]", "bond_dissociation_enthalpy_kj_per_mol": 492.8}
{"bond": "C-H", "radicals_formed": "CCc1cccc(N)c1S(=O)(=O)c1[c]c(C(F)(F)F)on1 + [H]", "bond_dissociation_enthalpy_kj_per_mol": 520.2}